Calculated geometry (isolated molecules, Å, at the energy minimum)

CC(=O)c1c(C(F)(F)F)ncc2cc(C(N)=O)cnc12, C12H8F3N3O2

28
CC(=O)c1c(C(F)(F)F)ncc2cc(C(N)=O)cnc12 C12H8F3N3O2
C -0.0452 0.1286 -0.0358
C 1.5820 -1.1519 1.7561
N 0.9597 0.8568 -2.5467
N -0.5728 -0.2272 1.1656
H -4.2724 0.6021 -0.2524
C -1.0762 1.8646 -3.2673
O -2.4148 2.3182 -0.0019
F -0.9753 1.2194 -4.4279
H -3.0521 -0.6785 -0.0207
C 0.2235 -0.8400 2.0117
H 2.6922 -2.2178 4.7126
C -0.3178 1.1395 -2.1779
O 3.5065 -2.3739 2.3894
C 2.4737 -1.8410 2.7431
H -0.2335 -1.1343 2.9495
H 3.1313 -1.0787 0.3005
H 1.3572 -1.1989 4.3573
C 1.2827 -0.1647 -0.4014
C -3.3327 0.1935 -0.6114
C -0.8697 0.8269 -0.9606
F -2.3793 1.9687 -2.9837
H 2.7432 0.0282 -1.9928
C 2.1043 -0.8260 0.5300
H -3.4292 -0.1199 -1.6506
N 2.0463 -1.8517 4.0355
F -0.6018 3.0959 -3.4449
C -2.2535 1.2254 -0.4871
C 1.7239 0.2367 -1.6883

Rotational constants (GHz): 0.770, 0.189, 0.161

COC[C@@H](O)c1ccc(C)cc1, C10H14O2

26
COC[C@@H](O)c1ccc(C)cc1 C10H14O2
H -1.5468 -1.2986 1.1026
C 1.6806 0.7666 -1.6949
C 0.0548 0.6786 0.0855
C 1.3721 0.5797 -0.3515
C -0.6774 -1.0386 1.7166
H 0.2684 0.8641 -4.7319
H 2.7105 0.6906 -2.0201
C -0.3090 0.4204 1.5211
H -0.3131 -3.1813 3.1820
H 1.1012 2.3497 -4.2937
H -1.4019 -2.6220 4.4725
C 1.0305 1.2832 -4.0767
H -1.4166 1.3698 -2.8940
H 1.9865 0.8292 -4.3303
C -1.1914 -2.5704 3.4084
O 0.7845 0.7480 2.3567
H 0.1680 -1.6691 1.4160
H -1.9702 1.0572 -0.5160
C -0.6290 1.1464 -2.1857
C 0.6893 1.0519 -2.6316
H 2.1515 0.3709 0.3667
H -2.0465 -2.9643 2.8521
O -0.9610 -1.2167 3.0887
H 0.5871 0.3586 3.2143
H -1.1802 1.0294 1.7876
C -0.9418 0.9668 -0.8444

Rotational constants (GHz): 2.459, 0.410, 0.391